## Calculated reaction energies (isolated molecules, 298.15 K, machine-learned potential, ±0.6 kcal/mol)

reaction	type	reaction enthalpy (kcal/mol)	ΔG (kcal/mol)	log10 K
Cc1nc(N)c([N+](=O)[O-])[nH]1 + water, O ⇌ Cc1nc(N)c[nH]1 + nitric acid, O[N+](=O)[O-]	reverse of the nitration of the aromatic ring with nitric acid	36.8	34.9	-25.6
NC(=O)CCCCC1CC=CCC1 ⇌ C=CCCCCC(N)=O + 1,3-butadiene, C=CC=C	reverse of the Diels-Alder reaction with 1,3-butadiene	39.3	23.4	-17.2
C=Cc1ccc(Cl)s1 ⇌ C#Cc1ccc(Cl)s1 + hydrogen, [H][H]	reverse of the hydrogenation of the C#C bond to C=C	42.7	33.9	-24.8